# Conformers, calculated (gas phase, atoms numbered as in the SMILES, hydrogens last, ±0.004 eV)

## C[S@](=O)[C@H]1CC[C@H](Cl)C1=O

{"conformer": "1", "shape": "C1-S2-C4-C5 165°", "relative_energy_ev": 0.000}
{"conformer": "2", "shape": "C1-S2-C4-C5 75°", "relative_energy_ev": 0.031}
{"conformer": "3", "shape": "C1-S2-C4-C5 65°", "relative_energy_ev": 0.056}
{"conformer": "4", "shape": "C1-S2-C4-C5 167°", "relative_energy_ev": 0.061}

## C[S@](=O)[C@@H]1CC[C@H](Cl)C1=O

{"conformer": "1", "shape": "C1-S2-C4-C5 174°", "relative_energy_ev": 0.000}
{"conformer": "2", "shape": "C1-S2-C4-C5 72°", "relative_energy_ev": 0.026}
{"conformer": "3", "shape": "C1-S2-C4-C5 66°", "relative_energy_ev": 0.040}
{"conformer": "4", "shape": "C1-S2-C4-C5 177°", "relative_energy_ev": 0.044}
{"conformer": "5", "shape": "C1-S2-C4-C5 -67°", "relative_energy_ev": 0.141}

## C[S@](=O)[C@@H]1CC[C@@H](Cl)C1=O

{"conformer": "1", "shape": "C1-S2-C4-C5 179°", "relative_energy_ev": 0.000}
{"conformer": "2", "shape": "C1-S2-C4-C5 178°", "relative_energy_ev": 0.024}
{"conformer": "3", "shape": "C1-S2-C4-C5 64°", "relative_energy_ev": 0.106}
{"conformer": "4", "shape": "C1-S2-C4-C5 74°", "relative_energy_ev": 0.151}
{"conformer": "5", "shape": "C1-S2-C4-C5 -85°", "relative_energy_ev": 0.233}

## C[S@](=O)[C@H]1CC[C@H](OC(F)(F)F)C1=O

{"conformer": "1", "shape": "C1-S2-C4-C5 66°; C6-C7-O8-C9 137°; C7-O8-C9-F10 -64°", "relative_energy_ev": 0.000}
{"conformer": "2", "shape": "C1-S2-C4-C5 168°; C6-C7-O8-C9 130°; C7-O8-C9-F10 -63°", "relative_energy_ev": 0.009}
{"conformer": "3", "shape": "C1-S2-C4-C5 165°; C6-C7-O8-C9 147°; C7-O8-C9-F10 -62°", "relative_energy_ev": 0.019}
{"conformer": "4", "shape": "C1-S2-C4-C5 167°; C6-C7-O8-C9 119°; C7-O8-C9-F10 61°", "relative_energy_ev": 0.021}
{"conformer": "5", "shape": "C1-S2-C4-C5 165°; C6-C7-O8-C9 178°; C7-O8-C9-F10 -47°", "relative_energy_ev": 0.029}

## C[S@](=O)[C@H]1CC[C@@H](OC(F)(F)F)C1=O

{"conformer": "1", "shape": "C1-S2-C4-C5 167°; C6-C7-O8-C9 -100°; C7-O8-C9-F10 -62°", "relative_energy_ev": 0.000}
{"conformer": "2", "shape": "C1-S2-C4-C5 167°; C6-C7-O8-C9 -123°; C7-O8-C9-F10 -180°", "relative_energy_ev": 0.005}
{"conformer": "3", "shape": "C1-S2-C4-C5 166°; C6-C7-O8-C9 -131°; C7-O8-C9-F10 -178°", "relative_energy_ev": 0.005}
{"conformer": "4", "shape": "C1-S2-C4-C5 168°; C6-C7-O8-C9 47°; C7-O8-C9-F10 -78°", "relative_energy_ev": 0.066}

## C[S@](=O)[C@@H]1CC[C@@H](OC(F)(F)F)C1=O

{"conformer": "1", "shape": "C1-S2-C4-C5 178°; C6-C7-O8-C9 -140°; C7-O8-C9-F10 -176°", "relative_energy_ev": 0.000}
{"conformer": "2", "shape": "C1-S2-C4-C5 -179°; C6-C7-O8-C9 -132°; C7-O8-C9-F10 -180°", "relative_energy_ev": 0.051}
{"conformer": "3", "shape": "C1-S2-C4-C5 178°; C6-C7-O8-C9 -175°; C7-O8-C9-F10 -79°", "relative_energy_ev": 0.071}
{"conformer": "4", "shape": "C1-S2-C4-C5 178°; C6-C7-O8-C9 42°; C7-O8-C9-F10 44°", "relative_energy_ev": 0.072}
{"conformer": "5", "shape": "C1-S2-C4-C5 179°; C6-C7-O8-C9 54°; C7-O8-C9-F10 165°", "relative_energy_ev": 0.110}